**Conformers of C[C@@H]1CO[C@@H]2N[C@H](OC(F)(F)F)CCCC[C@H]12 (computed, gas phase, atoms numbered as in the SMILES, hydrogens last, machine-learned potential, ±0.004 eV)**

conformer: shape | ΔE (eV)
1: N6-C7-O8-C9 117°; C7-O8-C9-F10 -59° | 0.000
2: N6-C7-O8-C9 92°; C7-O8-C9-F10 -174° | 0.045
3: N6-C7-O8-C9 126°; C7-O8-C9-F10 -60° | 0.072